# Geometry of CO[C@@H]1[C@@H](S(=O)(=O)c2nccnn2)CS[C@@]1(C#N)C(C)=O, C11H12N4O4S2, calculated (isolated molecules, Å, at the energy minimum)

33
CO[C@@H]1[C@@H](S(=O)(=O)c2nccnn2)CS[C@@]1(C#N)C(C)=O C11H12N4O4S2
H -0.23 3.91 -3.50
H 0.09 2.36 2.25
N 1.55 -3.89 0.93
C 0.46 -2.05 1.70
H -1.35 2.52 -3.57
C -1.81 0.88 -1.44
C -0.71 1.66 -0.86
H -1.38 -0.09 1.12
H -1.62 3.78 -2.38
H -1.80 -4.16 0.82
C -0.84 3.23 -2.91
C 0.02 2.47 -1.95
O 1.23 2.49 -1.98
C -0.80 1.89 1.82
H 0.35 -5.40 0.28
C 0.36 -4.41 0.71
N 1.61 -2.65 1.45
N -0.78 -2.51 1.53
S 0.55 -0.40 2.40
O 0.49 -0.47 -0.72
H -1.59 1.86 2.56
C 1.84 -0.61 -1.16
H 2.10 0.15 -1.89
N -2.68 0.28 -1.91
H 1.15 1.30 0.11
O -0.11 -0.44 3.67
H 2.53 -0.57 -0.32
H 1.90 -1.60 -1.62
C 0.23 0.74 -0.06
C -0.82 -3.73 1.00
O 1.89 0.08 2.28
C -0.48 0.51 1.26
S -1.36 2.85 0.38

Rotational constants (GHz): 0.475, 0.209, 0.188